Geometry and vibrations (computed, isolated molecules, Å, at the energy minimum):

[SiH3]c1ccn[nH]1, C3H6N2Si

12
[SiH3]c1ccn[nH]1 C3H6N2Si
H -1.27 -1.78 -1.81
N 0.98 0.84 -0.22
H 1.23 1.37 -1.04
H -0.63 -1.19 1.69
C -0.07 -0.01 -0.09
H -2.64 0.04 -1.05
C 1.17 0.13 1.75
Si -1.28 -0.35 -1.45
H 1.59 0.03 2.74
C 0.03 -0.49 1.21
H -0.86 0.46 -2.61
N 1.75 0.95 0.87

Frequencies (harmonic, cm-1): 36, 170, 189, 448, 558, 610, 665, 688, 726, 811, 898, 936, 941, 954, 974, 1007, 1065, 1136, 1208, 1279, 1318, 1436, 1456, 1560, 2250, 2269, 2270, 3254, 3270, 3670
Zero-point energy: 54.4 kcal/mol
Entropy at 298.15 K (vibrations below 60 cm^-1 counted as 60): 332.7 J/(mol K)
Rotational constants (GHz): 8.681, 1.963, 1.631

c1cc([C@H]2CO2)[nH]n1, C5H6N2O

14
c1cc([C@H]2CO2)[nH]n1 C5H6N2O
H 0.53 2.06 1.08
N -0.53 -1.93 1.25
N 0.30 -0.93 0.90
C 0.70 0.85 -0.74
C 0.95 2.03 0.09
H 1.15 -0.77 1.41
H 0.71 0.97 -1.82
H -2.29 -2.60 0.37
O 1.97 1.05 -0.11
H 1.14 2.98 -0.39
H -1.84 -0.64 -1.50
C -1.48 -1.90 0.32
C -1.25 -0.89 -0.64
C -0.08 -0.29 -0.22

Frequencies (harmonic, cm-1): 78, 159, 187, 399, 454, 581, 666, 682, 711, 797, 855, 893, 895, 938, 994, 1053, 1060, 1100, 1125, 1160, 1175, 1244, 1267, 1310, 1337, 1406, 1468, 1508, 1528, 1623, 3116, 3160, 3217, 3255, 3273, 3670
Zero-point energy: 69.1 kcal/mol
Entropy at 298.15 K (vibrations below 60 cm^-1 counted as 60): 339.3 J/(mol K)
Rotational constants (GHz): 6.222, 1.491, 1.303